# Computed bond lengths and angles of CS(=O)(=O)[N@]1C[C@@H]1N (gas phase, atoms numbered as in the SMILES, hydrogens last)

| bond | length (Å) |
| --- | --- |
| C1-S2 | 1.758 |
| S2=O3 | 1.428 |
| S2=O4 | 1.438 |
| S2-N5 | 1.653 |
| N5-C6 | 1.481 |
| C6-C7 | 1.468 |
| C7-N8 | 1.410 |
| C7-N5 | 1.515 |
| C1-H9 | 1.087 |
| C1-H10 | 1.086 |
| C1-H11 | 1.085 |
| C6-H12 | 1.083 |
| C6-H13 | 1.080 |
| C7-H14 | 1.079 |
| N8-H15 | 1.011 |
| N8-H16 | 1.010 |

| angle | value (degrees) |
| --- | --- |
| C1-S2-O3 | 109.2 |
| C1-S2-O4 | 107.9 |
| C1-S2-N5 | 100.5 |
| O3-S2-O4 | 119.1 |
| O3-S2-N5 | 106.9 |
| O4-S2-N5 | 111.6 |
| S2-N5-C6 | 117.5 |
| S2-N5-C7 | 116.1 |
| C6-N5-C7 | 58.7 |
| N5-C6-C7 | 61.8 |
| C6-C7-N8 | 120.6 |
| C6-C7-N5 | 59.5 |
| N8-C7-N5 | 124.3 |